## Dissociation curves, calculated (gas phase, molecules kept rigid in the shapes that they have in contact, zero with the same shapes far apart, from a machine-learned potential, ±0.1 kcal/mol)

### hydrogen, [H][H] and acrolein, C=CC=O, H···O

distance (Å): interaction energy (kcal/mol)
- 2.16: -0.3
- 2.36: -0.9
- 2.56: -1.0
- 2.76: -0.9
- 2.96: -0.8
- 3.26: -0.6
- 3.56: -0.4
- 4.06: -0.2
- 4.56: -0.1
- 5.56: 0.0
- 6.56: 0.0
- 8.56: 0.0

### O=C(Cl)C1CC1 and hydrogen cyanide, C#N, O···H

- 1.70: -1.6
- 1.90: -4.1
- 2.10: -4.6
- 2.30: -4.3
- 2.50: -3.8
- 2.80: -2.9
- 3.10: -2.2
- 3.60: -1.4
- 4.10: -0.9
- 5.10: -0.5
- 6.10: -0.3
- 8.10: -0.1

### OC[C@@H]1C[N@@]1Cl and phenol, Oc1ccccc1, N···H

- 1.50: -5.4
- 1.70: -10.7
- 1.90: -11.9
- 2.10: -11.3
- 2.30: -9.9
- 2.60: -7.6
- 2.90: -5.6
- 3.40: -3.2
- 3.90: -1.9
- 4.90: -0.7
- 5.90: -0.3
- 7.90: -0.1